**Reaction energies, calculated (isolated molecules, 298.15 K, ±0.03 eV)**

reaction	type	reaction enthalpy (eV)	Gibbs energy of reaction (eV)	log10 K
CN=C(C)C1CC(C#N)CO1 + water, O → CC(=O)C1CC(C#N)CO1 + methylamine, CN	reverse of the imine formation with methylamine	0.077	0.055	-0.9
CC(=NO)C1CC(C#N)CO1 + water, O → CC(=O)C1CC(C#N)CO1 + hydroxylamine, NO	reverse of the oxime formation	0.490	0.453	-7.7
CC(O)(C#N)C1CC(C#N)CO1 → CC(=O)C1CC(C#N)CO1 + hydrogen cyanide, C#N	reverse of the addition of hydrogen cyanide to the carbonyl group	0.612	0.102	-1.7
CC(=O)C1CC(C#N)C(Cl)O1 + hydrogen chloride, Cl → CC(=O)C1CC(C#N)CO1 + chlorine, ClCl	reverse of the chlorination of a saturated carbon	1.433	1.408	-23.8
CC(=O)C1OCC(C(=O)O)C1Cl + hydrogen chloride, Cl → CC(=O)C1CC(C(=O)O)CO1 + chlorine, ClCl	reverse of the chlorination of a saturated carbon	1.231	1.212	-20.5
CN=C(C)C1CC(C(=O)O)CO1 + water, O → CC(=O)C1CC(C(=O)O)CO1 + methylamine, CN	reverse of the imine formation with methylamine	0.122	0.046	-0.8
CC(=O)C1CC(C)CO1 + formic acid, O=CO → CC(=O)C1CC(C(=O)O)CO1 + methane, C	reverse of the exchange of groups with methane	-0.373	-0.259	4.4
CC(=O)C1CC(C(=O)O)C(Cl)O1 + hydrogen chloride, Cl → CC(=O)C1CC(C(=O)O)CO1 + chlorine, ClCl	reverse of the chlorination of a saturated carbon	1.383	1.362	-23.0
ethane, CC + CC(C)(C)C1COC(C=O)C1 → CC(=O)C1CC(C(C)(C)C)CO1 + methane, C	reverse of the exchange of groups with methane	-0.451	-0.403	6.8
CC(=NO)C1CC(C(C)(C)C)CO1 + water, O → CC(=O)C1CC(C(C)(C)C)CO1 + hydroxylamine, NO	reverse of the oxime formation	0.490	0.431	-7.3
CN=C(C)C1CC(C(C)(C)C)CO1 + water, O → CC(=O)C1CC(C(C)(C)C)CO1 + methylamine, CN	reverse of the imine formation with methylamine	0.033	-0.003	0.0
CC(C)(C)C1COC(C(C)(O)C#N)C1 → CC(=O)C1CC(C(C)(C)C)CO1 + hydrogen cyanide, C#N	reverse of the addition of hydrogen cyanide to the carbonyl group	0.636	0.111	-1.9
ethane, CC + CC1COC(C=O)C1 → CC(=O)C1CC(C)CO1 + methane, C	reverse of the exchange of groups with methane	-0.448	-0.412	7.0
CC1COC(C(C)O)C1 → CC(=O)C1CC(C)CO1 + hydrogen, [H][H]	reverse of the hydrogenation of the C=O bond	0.737	0.329	-5.6
CN=C(C)C1CC(C)CO1 + water, O → CC(=O)C1CC(C)CO1 + methylamine, CN	reverse of the imine formation with methylamine	0.031	-0.010	0.2
CC1COC(C(C)(O)O)C1 → CC(=O)C1CC(C)CO1 + water, O	reverse of the hydration of the carbonyl group	0.356	-0.183	3.1
CC(=NO)C1CC(C=O)CO1 + water, O → CC(=O)C1CC(C=O)CO1 + hydroxylamine, NO	reverse of the oxime formation	0.458	0.397	-6.7
CC(O)(C#N)C1CC(C=O)CO1 → CC(=O)C1CC(C=O)CO1 + hydrogen cyanide, C#N	reverse of the addition of hydrogen cyanide to the carbonyl group	0.577	0.069	-1.2
CC(=O)C1CC(C(O)O)CO1 → CC(=O)C1CC(C=O)CO1 + water, O	reverse of the hydration of the carbonyl group	0.372	-0.154	2.6
CN=CC1COC(C(C)=O)C1 + water, O → CC(=O)C1CC(C=O)CO1 + methylamine, CN	reverse of the imine formation with methylamine	0.185	0.136	-2.3
CC(=O)C1CC(C)CO1 + methylamine, CN → CC(=O)C1CC(CN)CO1 + methane, C	reverse of the exchange of groups with methane	-0.190	-0.102	1.7
CC(O)C1CC(CN)CO1 → CC(=O)C1CC(CN)CO1 + hydrogen, [H][H]	reverse of the hydrogenation of the C=O bond	0.738	0.327	-5.5
CC(=O)C1CC(Cl)(CN)CO1 + hydrogen chloride, Cl → CC(=O)C1CC(CN)CO1 + chlorine, ClCl	reverse of the chlorination of a saturated carbon	1.452	1.394	-23.6
CC(O)(C#N)C1CC(CN)CO1 → CC(=O)C1CC(CN)CO1 + hydrogen cyanide, C#N	reverse of the addition of hydrogen cyanide to the carbonyl group	0.657	0.128	-2.2
CC(=NO)C1CC(N(C)C)CO1 + water, O → CC(=O)C1CC(N(C)C)CO1 + hydroxylamine, NO	reverse of the oxime formation	0.458	0.415	-7.0
CN(C)C1COC(C(C)(O)O)C1 → CC(=O)C1CC(N(C)C)CO1 + water, O	reverse of the hydration of the carbonyl group	0.327	-0.186	3.1
CN(C)C1COC(C(C)(O)C#N)C1 → CC(=O)C1CC(N(C)C)CO1 + hydrogen cyanide, C#N	reverse of the addition of hydrogen cyanide to the carbonyl group	0.601	0.098	-1.7
CN=C(C)C1CC(N(C)C)CO1 + water, O → CC(=O)C1CC(N(C)C)CO1 + methylamine, CN	reverse of the imine formation with methylamine	0.005	-0.016	0.3
CC(O)(C#N)C1CC(N)CO1 → CC(=O)C1CC(N)CO1 + hydrogen cyanide, C#N	reverse of the addition of hydrogen cyanide to the carbonyl group	0.536	0.045	-0.8
CC(O)(O)C1CC(N)CO1 → CC(=O)C1CC(N)CO1 + water, O	reverse of the hydration of the carbonyl group	0.259	-0.244	4.1
ethane, CC + NC1COC(C=O)C1 → CC(=O)C1CC(N)CO1 + methane, C	reverse of the exchange of groups with methane	-0.449	-0.418	7.1
CC(=NO)C1CC(N)CO1 + water, O → CC(=O)C1CC(N)CO1 + hydroxylamine, NO	reverse of the oxime formation	0.390	0.353	-6.0